# Enthalpies of isomers of C15H13BN2O4, computed (gas phase, 298.15 K, machine-learned potential, ±0.3 kcal/mol)

| isomer | relative enthalpy (kcal/mol) |
| --- | --- |
| O/N=C/c1c(Cc2ccc3cnoc3c2)cccc1B(O)O | 0.0 |
| O/N=C\c1c(Cc2ccc3cnoc3c2)cccc1B(O)O | 2.1 |